## Proton affinities (calculated, gas phase, 298.15 K, ±2 kJ/mol)

### N#Cc1cnccc1F

ion formed: atom; proton affinity (kJ/mol)
- N#Cc1c[nH+]ccc1F: N; 860.8
- [NH+]#Cc1cnccc1F: N; 780.2

### CC(C)(C)c1ncon1

- CC(C)(C)c1noc[nH+]1: N; 860.6
- CC(C)(C)c1nco[nH+]1: N; 839.7

### COC(=O)C1CCCS1

- COC(=[OH+])C1CCCS1: O; 863.4
- COC(=O)C1CCC[SH+]1: S; 859.1
- C[OH+]C(=O)C1CCCS1: O; 784.0

### CC(=O)C1(C)CCCC1

- CC(=[OH+])C1(C)CCCC1: O; 856.2

### C=CC(OC=N)B(O)O

- C=CC(OC=[NH2+])B(O)O: N; 937.3
- C=CC([OH+]C=N)B(O)O: O; 794.3

### COC(=O)CC(O)OC

- COC(=[OH+])CC(O)OC: O; 874.0

### 3-nitropyridine (O=[N+]([O-])c1cccnc1)

- O=[N+]([O-])c1ccc[nH+]c1: N; 872.0

### COC(C)(C)CCN

- COC(C)(C)CC[NH3+]: N; 975.5

### CSC1COC(S)C1

- C[SH+]C1COC(S)C1: S; 836.7
- CSC1COC([SH2+])C1: S; 836.2
- CSC1C[OH+]C(S)C1: O; 823.5

### CN1CNC2CSC2C1

- C[NH+]1CNC2CSC2C1: N; 960.3
- CN1C[NH2+]C2CSC2C1: N; 937.4
- CN1CNC2C[SH+]C2C1: S; 857.4